Computed bonds broken and formed (gas phase, 298.15 K, bond dissociation enthalpies in kJ/mol, from a machine-learned potential, ±2 kJ/mol)

C=CC(OC#N)C1CO1 + hydrogen chloride, Cl -> C=CC(Cl)C1CO1 + N#CO
Broken: C-O in C=CC(OC#N)C1CO1 212.7, Cl-H in hydrogen chloride, Cl 431.1
Formed: C-Cl in C=CC(Cl)C1CO1 285.9, O-H in N#CO 359.4
ΔH = 643.8 - 645.3 = -1.5 kJ/mol

C#CC(F)CS(C)=O + water, O -> CS(=O)CC(O)F + acetylene, C#C
Broken: C-C in C#CC(F)CS(C)=O 502.7, O-H in water, O 496.4
Formed: C-O in CS(=O)CC(O)F 438.2, C-H in acetylene, C#C 557.2
ΔH = 999.1 - 995.4 = 3.7 kJ/mol

COC(=O)O + methane, C -> ethane, CC + O=C(O)O
Broken: C-O in COC(=O)O 369.3, C-H in methane, C 438.0
Formed: C-C in ethane, CC 376.5, O-H in O=C(O)O 461.7
ΔH = 807.3 - 838.2 = -30.9 kJ/mol

CCN1CCN(C)CC1 + hydrogen chloride, Cl -> chloromethane, CCl + CCN1CCNCC1
Broken: C-N in CCN1CCN(C)CC1 338.1, Cl-H in hydrogen chloride, Cl 431.1
Formed: C-Cl in chloromethane, CCl 349.7, N-H in CCN1CCNCC1 398.2
ΔH = 769.2 - 747.9 = 21.3 kJ/mol